**Bond strengths, computed (isolated molecules, 298.15 K, some bonds left out, from a machine-learned potential, ±0.02 eV)**

CCCC(C)(C)Br

bond: radicals formed; bond dissociation enthalpy (eV)
- C-Br: CCC[C](C)C + [Br]; 3.085
- C-C: [CH2]C + [CH2]C(C)(C)Br; 3.746
- C-C: [CH2]CC + C[C](C)Br; 3.795
- C-C: CCC[C](C)Br + [CH3]; 3.814
- C-C: [CH3] + [CH2]CC(C)(C)Br; 3.871
- C-H: CC[CH]C(C)(C)Br + [H]; 4.162
- C-H: C[CH]CC(C)(C)Br + [H]; 4.274
- C-H: [CH2]C(C)(Br)CCC + [H]; 4.330
- C-H: [CH2]CCC(C)(C)Br + [H]; 4.400

NC(=O)COC(=O)c1cccc(Br)c1

- C-Br: NC(=O)COC(=O)c1c[c]ccc1 + [Br]; 3.542
- C-O: [CH2]C(N)=O + [O]C(=O)c1cccc(Br)c1; 3.682
- C-C: N[C]=O + [CH2]OC(=O)c1cccc(Br)c1; 3.691
- C-H: NC(=O)[CH]OC(=O)c1cccc(Br)c1 + [H]; 4.020
- C-O: NC(=O)C[O] + O=[C]c1cccc(Br)c1; 4.254
- C-N: [NH2] + O=[C]COC(=O)c1cccc(Br)c1; 4.323
- C-C: NC(=O)CO[C]=O + Brc1c[c]ccc1; 4.650
- N-H: [NH]C(=O)COC(=O)c1cccc(Br)c1 + [H]; 4.900
- C-H: NC(=O)COC(=O)c1c[c]cc(Br)c1 + [H]; 4.913
- C-H: NC(=O)COC(=O)c1[c]c(Br)ccc1 + [H]; 4.938
- C-H: NC(=O)COC(=O)c1cc[c]c(Br)c1 + [H]; 4.954
- C-H: NC(=O)COC(=O)c1[c]ccc(Br)c1 + [H]; 4.958

CCCNC(=O)OCN

- C-C: [CH2]C + [CH2]NC(=O)OCN; 3.521
- C-O: CCCNC([O])=O + [CH2]N; 3.761
- C-N: [CH2]OC(=O)NCCC + [NH2]; 3.909
- C-C: [CH3] + [CH2]CNC(=O)OCN; 3.921
- C-H: CC[CH]NC(=O)OCN + [H]; 4.068
- C-N: [CH2]CC + [NH]C(=O)OCN; 4.115
- C-H: CCCNC(=O)O[CH]N + [H]; 4.207
- C-H: C[CH]CNC(=O)OCN + [H]; 4.259
- C-O: CCCN[C]=O + NC[O]; 4.265
- C-N: CCC[NH] + NCO[C]=O; 4.347
- C-H: [CH2]CCNC(=O)OCN + [H]; 4.405
- N-H: CCCNC(=O)OC[NH] + [H]; 4.469
- N-H: CCC[N]C(=O)OCN + [H]; 4.638

OCc1nc2ccc(Cl)cc2[nH]1

- C-O: [OH] + [CH2]c1nc2ccc(Cl)cc2[nH]1; 3.560
- C-H: O[CH]c1nc2ccc(Cl)cc2[nH]1 + [H]; 3.637
- C-Cl: OCc1nc2cc[c]cc2[nH]1 + [Cl]; 4.208
- N-H: OCC1=Nc2ccc(Cl)cc2[N]1 + [H]; 4.413
- O-H: [O]Cc1nc2ccc(Cl)cc2[nH]1 + [H]; 4.555
- C-C: [CH2]O + Clc1ccc2n[c][nH]c2c1; 4.596
- C-H: OCc1nc2[c]cc(Cl)cc2[nH]1 + [H]; 4.969
- C-H: OCc1nc2c[c]c(Cl)cc2[nH]1 + [H]; 4.969
- C-H: OCc1nc2ccc(Cl)[c]c2[nH]1 + [H]; 4.992

COCCCCC(C)C

- C-O: [CH3] + CC(C)CCCC[O]; 3.625
- C-O: C[O] + [CH2]CCCC(C)C; 3.727
- C-C: [CH2]OC + [CH2]CCC(C)C; 3.752
- C-C: [CH2]CCCOC + C[CH]C; 3.778
- C-C: C[CH]CCCCOC + [CH3]; 3.818
- C-C: [CH2]CCOC + [CH2]C(C)C; 3.853
- C-C: [CH2]COC + [CH2]CC(C)C; 3.887
- C-H: CO[CH]CCCC(C)C + [H]; 4.128
- C-H: [CH2]OCCCCC(C)C + [H]; 4.165
- C-H: COCCCC[C](C)C + [H]; 4.195
- C-H: COCC[CH]CC(C)C + [H]; 4.275
- C-H: COCCC[CH]C(C)C + [H]; 4.292
- C-H: COC[CH]CCC(C)C + [H]; 4.335
- C-H: [CH2]C(C)CCCCOC + [H]; 4.410

CSc1ncc2c(n1)CC2O

- C-S: [CH3] + OC1Cc2nc([S])ncc21; 3.343
- C-S: C[S] + OC1Cc2n[c]ncc21; 3.743
- C-O: CSc1ncc2c(n1)C[CH]2 + [OH]; 3.799
- C-H: CSc1ncc2c(n1)C[C]2O + [H]; 3.819
- C-H: CSc1ncc2c(n1)[CH]C2O + [H]; 4.049
- C-H: [CH2]Sc1ncc2c(n1)CC2O + [H]; 4.114
- O-H: CSc1ncc2c(n1)CC2[O] + [H]; 4.570
- C-H: CSc1n[c]c2c(n1)CC2O + [H]; 4.599

CC(=O)Nc1cccc(C=CCN(C)C)c1

- C-N: [CH2]C=Cc1cccc(NC(C)=O)c1 + C[N]C; 2.633
- C-H: CC(=O)Nc1cccc(C=C[CH]N(C)C)c1 + [H]; 3.385
- C-N: C[N]CC=Cc1cccc(NC(C)=O)c1 + [CH3]; 3.445
- C-N: C[C]=O + CN(C)CC=Cc1cccc([NH])c1; 3.597
- C-C: [CH3] + CN(C)CC=Cc1cccc(N[C]=O)c1; 3.805
- C-H: [CH2]N(C)CC=Cc1cccc(NC(C)=O)c1 + [H]; 4.009
- C-C: [CH]=Cc1cccc(NC(C)=O)c1 + [CH2]N(C)C; 4.043
- N-H: CC(=O)[N]c1cccc(C=CCN(C)C)c1 + [H]; 4.168
- C-H: [CH2]C(=O)Nc1cccc(C=CCN(C)C)c1 + [H]; 4.243
- C-H: CC(=O)Nc1cccc([C]=CCN(C)C)c1 + [H]; 4.536
- C-H: CC(=O)Nc1cccc(C=[C]CN(C)C)c1 + [H]; 4.744
- C-N: CC([NH])=O + CN(C)CC=Cc1c[c]ccc1; 4.756
- C-H: CC(=O)Nc1[c]c(C=CCN(C)C)ccc1 + [H]; 4.885
- C-H: CC(=O)Nc1c[c]cc(C=CCN(C)C)c1 + [H]; 4.890
- C-H: CC(=O)Nc1cc[c]c(C=CCN(C)C)c1 + [H]; 4.899
- C-H: CC(=O)Nc1[c]ccc(C=CCN(C)C)c1 + [H]; 4.910
- C-C: CC(=O)Nc1c[c]ccc1 + [CH]=CCN(C)C; 5.079

CC(=O)OC=CCOO

- O-O: CC(=O)OC=CC[O] + [OH]; 1.957
- C-O: [CH2]C=COC(C)=O + [O]O; 2.346
- C-O: C[C]=O + [O]C=CCOO; 3.190
- O-H: CC(=O)OC=CCO[O] + [H]; 3.732
- C-C: [CH3] + O=[C]OC=CCOO; 4.121
- C-H: [CH2]C(=O)OC=CCOO + [H]; 4.265
- C-O: CC([O])=O + [CH]=CCOO; 4.374
- C-H: CC(=O)O[C]=CCOO + [H]; 4.782
- C-H: CC(=O)OC=[C]COO + [H]; 4.838